# Proton affinities (computed, isolated molecules, 298.15 K, ±2 kJ/mol)

## CC(=O)CCC(C)O

ion formed         atom  proton affinity (kJ/mol)
CC(=[OH+])CCC(C)O  O     906

## C=CN1C=CC=CC1

ion formed         atom  proton affinity (kJ/mol)
C=C[NH+]1C=CC=CC1  N     879

## CC(=O)c1cnc(N(C)C)cn1

ion formed                 atom  proton affinity (kJ/mol)
CC(=O)c1cnc(N(C)C)c[nH+]1  N     939
CC(=[OH+])c1cnc(N(C)C)cn1  O     931
CC(=O)c1c[nH+]c(N(C)C)cn1  N     922
CC(=O)c1cnc([NH+](C)C)cn1  N     887

## CP(C)C1CCOC1=O

ion formed          atom  proton affinity (kJ/mol)
C[PH+](C)C1CCOC1=O  P     938
CP(C)C1CCOC1=[OH+]  O     860

## O=Cc1ccc(Br)cn1

ion formed           atom  proton affinity (kJ/mol)
O=Cc1ccc(Br)c[nH+]1  N     892
[OH+]=Cc1ccc(Br)cn1  O     832

## C#CCC(C=C)C(=O)O

ion formed             atom  proton affinity (kJ/mol)
C#CCC(C=C)C(O)=[OH+]   O     829
C#CCC(C=C)C(=O)[OH2+]  O     754